Computed heats of reaction (isolated molecules, 298.15 K, ±0.7 kcal/mol):

reaction: ΔH (kcal/mol) | ΔG (kcal/mol)
CC(=O)OC(O)Cc1ccc(C)cc1 + O[N+](=O)[O-] -> CC(=O)OC(O)Cc1ccc(C)cc1[N+](=O)[O-] + O: -29.2 | -27.1
CC(=O)OC(O)Cc1ccncc1 + ClCl -> CC(=O)OC(O)Cc1ccncc1Cl + Cl: -29.2 | -28.3
CC(=O)OCC(N)O + ClCl -> CC(=O)OCC(N)(O)Cl + Cl: -34.6 | -33.8
CC(=O)OCC(O)C#N + O -> CC(=O)O + N#CC(O)CO: 2.7 | 0.9